Proton affinities (computed, gas phase, 298.15 K, from a machine-learned potential, ±2 kJ/mol)

CCC1CCCC(SC)O1

ion formed: atom | proton affinity (kJ/mol)
CCC1CCCC([SH+]C)O1: S | 862.7
CCC1CCCC(SC)[OH+]1: O | 856.2

CON1CC(OC(C)=O)CC1=O

CON1CC(OC(C)=O)CC1=[OH+]: O | 908.0
CON1CC(OC(C)=[OH+])CC1=O: O | 821.9
CON1CC([OH+]C(C)=O)CC1=O: O | 741.4

CC(=O)Oc1ncccc1C(=O)O

CC(=O)Oc1[nH+]cccc1C(=O)O: N | 916.2
CC(=O)Oc1ncccc1C(O)=[OH+]: O | 837.8

OC1CCCCC1C1CC1

[OH2+]C1CCCCC1C1CC1: O | 832.8

COc1ccc(S(C)(=O)=O)cc1S

COc1ccc(S(C)(=O)=[OH+])cc1S: O | 844.4
COc1ccc(S(C)(=O)=O)cc1[SH2+]: S | 792.1
C[OH+]c1ccc(S(C)(=O)=O)cc1S: O | 772.6

Sc1cccc(CCl)c1

[SH2+]c1cccc(CCl)c1: S | 785.4